**Computed isomers of C12H16O (gas phase, 298.15 K, ±1 kJ/mol)**

{"isomer": "Cc1ccc([C@H]2CC[C@H]2CO)cc1", "enthalpy_above_the_lowest_of_these_kj_per_mol": 1.1}
{"isomer": "Cc1ccc([C@H]2CC[C@@H]2CO)cc1", "enthalpy_above_the_lowest_of_these_kj_per_mol": 0.0}